# Effects of one substituent, calculated (isolated molecules, 298.15 K, ±1.8 kJ/mol)

## Bond dissociation enthalpy

substituent: molecule | product | bond dissociation enthalpy (kJ/mol)
- vinyl: C=CCCCCCC1CC1 | [CH2]C=C + [CH2]CCCC1CC1 | 311.7
- phenyl: c1ccc(CCCCCC2CC2)cc1 | [CH2]c1ccccc1 + [CH2]CCCC1CC1 | 324.2
- ethynyl: C#CCCCCCC1CC1 | C#C[CH2] + [CH2]CCCC1CC1 | 328.9
- dimethylamino: CN(C)CCCCCC1CC1 | [CH2]N(C)C + [CH2]CCCC1CC1 | 337.6
- amino: NCCCCCC1CC1 | [CH2]N + [CH2]CCCC1CC1 | 342.1
- cyano: N#CCCCCCC1CC1 | [CH2]C#N + [CH2]CCCC1CC1 | 349.9
- acetyl: CC(=O)CCCCCC1CC1 | [CH2]C(C)=O + [CH2]CCCC1CC1 | 350.8
- hydroxy: OCCCCCC1CC1 | [CH2]O + [CH2]CCCC1CC1 | 359.9
- methyl: CCCCCCC1CC1 | [CH2]C + [CH2]CCCC1CC1 | 367.7
- ethyl: CCCCCCCC1CC1 | [CH2]CC + [CH2]CCCC1CC1 | 369.4
- aminomethyl: NCCCCCCC1CC1 | [CH2]CN + [CH2]CCCC1CC1 | 369.8
- isopropyl: CC(C)CCCCCC1CC1 | [CH2]C(C)C + [CH2]CCCC1CC1 | 370.9
- chloro: ClCCCCCC1CC1 | [CH2]Cl + [CH2]CCCC1CC1 | 371.0
- H: CCCCCC1CC1 | [CH3] + [CH2]CCCC1CC1 | 373.9
- benzyl: c1ccc(CCCCCCC2CC2)cc1 | [CH2]Cc1ccccc1 + [CH2]CCCC1CC1 | 374.5
- acetoxy: CC(=O)OCCCCCC1CC1 | [CH2]OC(C)=O + [CH2]CCCC1CC1 | 374.5
- bromo: BrCCCCCC1CC1 | [CH2]Br + [CH2]CCCC1CC1 | 375.6
- fluoro: FCCCCCC1CC1 | [CH2]F + [CH2]CCCC1CC1 | 384.8
- methylsulfonyl: CS(=O)(=O)CCCCCC1CC1 | [CH2]S(C)(=O)=O + [CH2]CCCC1CC1 | 386.4
- trifluoromethyl: FC(F)(F)CCCCCC1CC1 | [CH2]C(F)(F)F + [CH2]CCCC1CC1 | 389.9

## Deprotonation enthalpy

substituent: molecule | product | deprotonation enthalpy (kJ/mol)
- nitro: O=[N+]([O-])CCF | O=[N+]([O-])[CH-]CF | 1463.3
- formyl: O=CCCF | O=C[CH-]CF | 1477.8
- methylsulfonyl: CS(=O)(=O)CCF | CS(=O)(=O)[CH-]CF | 1482.6
- acetyl: CC(=O)CCF | CC(=O)[CH-]CF | 1494.5
- carboxy: O=C(O)CCF | O=C(O)[CH-]CF | 1495.4
- cyano: N#CCCF | N#C[CH-]CF | 1499.8
- methoxycarbonyl: COC(=O)CCF | COC(=O)[CH-]CF | 1506.9
- methylsulfinyl: CS(=O)CCF | CS(=O)[CH-]CF | 1521.7
- carbamoyl: NC(=O)CCF | NC(=O)[CH-]CF | 1522.9

## Loss of hydrogen from the alcohol

substituent: molecule | product | reaction enthalpy (kJ/mol)
- mercapto: OCC(S)CS | O=CC(S)CS + [H][H] | 74.5
- hydroxy: OCC(S)CO | O=CC(S)CO + [H][H] | 75.6
- trifluoromethyl: OCC(S)CC(F)(F)F | O=CC(S)CC(F)(F)F + [H][H] | 76.8
- isopropyl: CC(C)CC(S)CO | CC(C)CC(S)C=O + [H][H] | 77.3
- 4-methoxyphenyl: COc1ccc(CC(S)CO)cc1 | COc1ccc(CC(S)C=O)cc1 + [H][H] | 78.0
- H: CC(S)CO | CC(S)C=O + [H][H] | 78.7